**Calculated enthalpies of homolysis (gas phase, 298.15 K, from a machine-learned potential, ±2 kJ/mol)**

CN(C)c1ccc(Cc2ccccc2)o1:

| bond | radicals formed | enthalpy of homolysis (kJ/mol) |
| --- | --- | --- |
| C-N | methyl radical, [CH3] + C[N]c1ccc(Cc2ccccc2)o1 | 253.2 |
| C-N | C[N]C + [c]1ccc(Cc2ccccc2)o1 | 434.8 |
| C-C | CN(C)c1cc[c]o1 + benzyl radical, [CH2]c1ccccc1 | 419.4 |
| C-C | [CH2]c1ccc(N(C)C)o1 + phenyl radical, [c]1ccccc1 | 356.9 |
| C-H | [CH2]N(C)c1ccc(Cc2ccccc2)o1 + hydrogen atom, [H] | 388.1 |
| C-H | CN(C)c1[c]cc(Cc2ccccc2)o1 + hydrogen atom, [H] | 503.0 |
| C-H | CN(C)c1c[c]c(Cc2ccccc2)o1 + hydrogen atom, [H] | 499.3 |
| C-H | CN(C)c1ccc([CH]c2ccccc2)o1 + hydrogen atom, [H] | 320.3 |
| C-H | CN(C)c1ccc(Cc2[c]cccc2)o1 + hydrogen atom, [H] | 470.5 |
| C-H | CN(C)c1ccc(Cc2c[c]ccc2)o1 + hydrogen atom, [H] | 469.9 |
| C-H | CN(C)c1ccc(Cc2cc[c]cc2)o1 + hydrogen atom, [H] | 471.9 |

CN(C)c1ccc(F)o1:

| bond | radicals formed | enthalpy of homolysis (kJ/mol) |
| --- | --- | --- |
| C-N | methyl radical, [CH3] + C[N]c1ccc(F)o1 | 249.3 |
| C-N | C[N]C + Fc1cc[c]o1 | 438.4 |
| C-F | CN(C)c1cc[c]o1 + fluorine atom, [F] | 545.0 |
| C-H | [CH2]N(C)c1ccc(F)o1 + hydrogen atom, [H] | 389.2 |
| C-H | CN(C)c1[c]cc(F)o1 + hydrogen atom, [H] | 503.8 |
| C-H | CN(C)c1c[c]c(F)o1 + hydrogen atom, [H] | 508.0 |

CN(C)c1ccc(S)o1:

| bond | radicals formed | enthalpy of homolysis (kJ/mol) |
| --- | --- | --- |
| C-N | methyl radical, [CH3] + C[N]c1ccc(S)o1 | 254.8 |
| C-N | C[N]C + Sc1cc[c]o1 | 437.5 |
| C-S | CN(C)c1cc[c]o1 + sulfanyl radical, [SH] | 400.9 |
| C-H | [CH2]N(C)c1ccc(S)o1 + hydrogen atom, [H] | 384.4 |
| C-H | CN(C)c1[c]cc(S)o1 + hydrogen atom, [H] | 502.7 |
| C-H | CN(C)c1c[c]c(S)o1 + hydrogen atom, [H] | 500.0 |
| S-H | CN(C)c1ccc([S])o1 + hydrogen atom, [H] | 278.6 |

2-dimethylaminofuran, CN(C)c1ccco1:

| bond | radicals formed | enthalpy of homolysis (kJ/mol) |
| --- | --- | --- |
| C-N | methyl radical, [CH3] + C[N]c1ccco1 | 256.3 |
| C-N | C[N]C + [c]1ccco1 | 436.0 |
| C-H | [CH2]N(C)c1ccco1 + hydrogen atom, [H] | 385.0 |
| C-H | CN(C)c1[c]cco1 + hydrogen atom, [H] | 503.5 |
| C-H | CN(C)c1c[c]co1 + hydrogen atom, [H] | 499.4 |
| C-H | CN(C)c1cc[c]o1 + hydrogen atom, [H] | 502.6 |

COC(=O)c1ccc(C(=O)N=[N+]=[N-])o1:

| bond | radicals formed | enthalpy of homolysis (kJ/mol) |
| --- | --- | --- |
| C-O | methyl radical, [CH3] + [N-]=[N+]=NC(=O)c1ccc(C([O])=O)o1 | 375.9 |
| C-O | methoxy radical, C[O] + [N-]=[N+]=NC(=O)c1ccc([C]=O)o1 | 421.4 |
| C-C | CO[C]=O + [N-]=[N+]=NC(=O)c1cc[c]o1 | 471.9 |
| C-C | COC(=O)c1cc[c]o1 + [N-]=[N+]=N[C]=O | 457.4 |
| C-N | COC(=O)c1ccc([C]=O)o1 + [N]=[N+]=[N-] | 328.3 |
| C-H | [CH2]OC(=O)c1ccc(C(=O)N=[N+]=[N-])o1 + hydrogen atom, [H] | 416.8 |
| C-H | COC(=O)c1[c]cc(C(=O)N=[N+]=[N-])o1 + hydrogen atom, [H] | 508.4 |
| C-H | COC(=O)c1c[c]c(C(=O)N=[N+]=[N-])o1 + hydrogen atom, [H] | 506.3 |

COC(=O)c1ccc(C(F)(F)F)o1:

| bond | radicals formed | enthalpy of homolysis (kJ/mol) |
| --- | --- | --- |
| C-O | methyl radical, [CH3] + [O]C(=O)c1ccc(C(F)(F)F)o1 | 376.5 |
| C-O | methoxy radical, C[O] + O=[C]c1ccc(C(F)(F)F)o1 | 421.3 |
| C-C | CO[C]=O + FC(F)(F)c1cc[c]o1 | 474.7 |
| C-C | COC(=O)c1cc[c]o1 + F[C](F)F | 478.5 |
| C-F | COC(=O)c1ccc([C](F)F)o1 + fluorine atom, [F] | 488.7 |
| C-H | [CH2]OC(=O)c1ccc(C(F)(F)F)o1 + hydrogen atom, [H] | 416.8 |
| C-H | COC(=O)c1[c]cc(C(F)(F)F)o1 + hydrogen atom, [H] | 509.0 |
| C-H | COC(=O)c1c[c]c(C(F)(F)F)o1 + hydrogen atom, [H] | 508.2 |

COC(=O)c1ccc(C)o1:

| bond | radicals formed | enthalpy of homolysis (kJ/mol) |
| --- | --- | --- |
| C-O | methyl radical, [CH3] + Cc1ccc(C([O])=O)o1 | 368.7 |
| C-O | methoxy radical, C[O] + Cc1ccc([C]=O)o1 | 414.8 |
| C-C | CO[C]=O + Cc1cc[c]o1 | 478.1 |
| C-C | COC(=O)c1cc[c]o1 + methyl radical, [CH3] | 474.6 |
| C-H | [CH2]OC(=O)c1ccc(C)o1 + hydrogen atom, [H] | 414.5 |
| C-H | COC(=O)c1[c]cc(C)o1 + hydrogen atom, [H] | 504.1 |
| C-H | COC(=O)c1c[c]c(C)o1 + hydrogen atom, [H] | 502.4 |
| C-H | [CH2]c1ccc(C(=O)OC)o1 + hydrogen atom, [H] | 362.4 |

COC(=O)c1ccc(CO)o1:

| bond | radicals formed | enthalpy of homolysis (kJ/mol) |
| --- | --- | --- |
| C-O | methyl radical, [CH3] + [O]C(=O)c1ccc(CO)o1 | 371.3 |
| C-O | methoxy radical, C[O] + O=[C]c1ccc(CO)o1 | 416.8 |
| C-C | CO[C]=O + OCc1cc[c]o1 | 476.9 |
| C-C | COC(=O)c1cc[c]o1 + [CH2]O | 451.7 |
| C-O | [CH2]c1ccc(C(=O)OC)o1 + hydroxyl radical, [OH] | 322.1 |
| C-H | [CH2]OC(=O)c1ccc(CO)o1 + hydrogen atom, [H] | 415.1 |
| C-H | COC(=O)c1[c]cc(CO)o1 + hydrogen atom, [H] | 504.6 |
| C-H | COC(=O)c1c[c]c(CO)o1 + hydrogen atom, [H] | 503.1 |
| C-H | COC(=O)c1ccc([CH]O)o1 + hydrogen atom, [H] | 332.1 |
| O-H | COC(=O)c1ccc(C[O])o1 + hydrogen atom, [H] | 444.1 |